Proton affinities, computed (gas phase, 298.15 K, from a machine-learned potential, ±0.5 kcal/mol)

ON=CCCc1ccccc1

ion formed           atom  proton affinity (kcal/mol)
O[NH+]=CCCc1ccccc1   N     212.8
[OH2+]N=CCCc1ccccc1  O     194.2

C=CC1OCCCO1

ion formed       atom  proton affinity (kcal/mol)
C=CC1OCCC[OH+]1  O     199.6

NCc1ccc2nc(Br)[nH]c2c1

ion formed                   atom  proton affinity (kcal/mol)
NCc1ccc2[nH+]c(Br)[nH]c2c1   N     227.0
[NH3+]Cc1ccc2nc(Br)[nH]c2c1  N     220.3

O=S(=O)(c1nnno1)c1ncccc1C(O)c1nnc(S)[nH]1

ion formed                                      atom  proton affinity (kcal/mol)
O=S(=O)(c1nnno1)c1ncccc1C(O)c1[nH]c(S)n[nH+]1   N     223.6
O=S(=O)(c1nnno1)c1ncccc1C(O)c1n[nH+]c(S)[nH]1   N     222.2
O=S(=O)(c1nnno1)c1[nH+]cccc1C(O)c1nnc(S)[nH]1   N     210.7
O=S(=O)(c1[nH+]nno1)c1ncccc1C(O)c1nnc(S)[nH]1   N     207.3
O=S(=O)(c1n[nH+]no1)c1ncccc1C(O)c1nnc(S)[nH]1   N     192.4
O=S(=O)(c1nnno1)c1ncccc1C([OH2+])c1nnc(S)[nH]1  O     192.1
O=S(=O)(c1nnno1)c1ncccc1C(O)c1nnc([SH2+])[nH]1  S     178.4

NCc1cccc(NCCO)c1

ion formed             atom  proton affinity (kcal/mol)
NCc1cccc([NH2+]CCO)c1  N     227.5
[NH3+]Cc1cccc(NCCO)c1  N     226.7

CCc1ccc(C(F)(F)F)nn1

ion formed                atom  proton affinity (kcal/mol)
CCc1ccc(C(F)(F)F)n[nH+]1  N     216.6
CCc1ccc(C(F)(F)F)[nH+]n1  N     213.6

C=Cc1cccc2cc(NC(C)=O)[nH]c12

ion formed                        atom  proton affinity (kcal/mol)
C=Cc1cccc2cc(NC(C)=[OH+])[nH]c12  O     207.9

CC#CC(=O)O

ion formed      atom  proton affinity (kcal/mol)
CC#CC(O)=[OH+]  O     193.0

COc1ccc(C(C)(C)C)cn1

ion formed                atom  proton affinity (kcal/mol)
COc1ccc(C(C)(C)C)c[nH+]1  N     228.5
C[OH+]c1ccc(C(C)(C)C)cn1  O     190.2

CC(=O)C=C(C)CCl

ion formed           atom  proton affinity (kcal/mol)
CC(=[OH+])C=C(C)CCl  O     205.8

CC(=O)c1ccc(C(F)(F)F)cn1

ion formed                    atom  proton affinity (kcal/mol)
CC(=O)c1ccc(C(F)(F)F)c[nH+]1  N     213.8
CC(=[OH+])c1ccc(C(F)(F)F)cn1  O     201.9

CCc1nc2ccc(N)cc2[nH]1

ion formed                  atom  proton affinity (kcal/mol)
CCc1[nH]c2cc(N)ccc2[nH+]1   N     238.1
CCc1nc2ccc([NH3+])cc2[nH]1  N     215.8